Reaction enthalpies from bond strengths, calculated (gas phase, 298.15 K, bond dissociation enthalpies in kJ/mol, ±1.8 kJ/mol)

NCN=CF + ammonia, N -> NCN + N=CF
Broken: C-N in NCN=CF 334, N-H in ammonia, N 449
Formed: C-N in NCN 342, N-H in N=CF 421
ΔH = 783 - 763 = 20 kJ/mol